Calculated enthalpies of isomers (isolated molecules, 298.15 K):

C18H30N2O2S (±1.4 kJ/mol)

isomer                                                     enthalpy above the lowest of these (kJ/mol)
O=C(O[C@@]12CCCC[C@@H]1NCSC2)[C@H]1CC[C@H]2NCCC[C@H]2C1    23.6
O=C(O[C@@]12CCCC[C@H]1NCSC2)[C@H]1CC[C@@H]2NCCC[C@@H]2C1   20.8
O=C(O[C@@]12CCCC[C@@H]1NCSC2)[C@@H]1CC[C@H]2NCCC[C@@H]2C1  5.0
O=C(O[C@@]12CCCC[C@@H]1NCSC2)[C@H]1CC[C@@H]2NCCC[C@H]2C1   0.0

C19H36NP (±1.3 kJ/mol)

isomer                                                            enthalpy above the lowest of these (kJ/mol)
CP(C)[C@@H]1CC[C@@H](C(C)(C)C)[C@@H]2CC[C@@H]3CCC[C@H]3N[C@@H]21  9.4
CP(C)[C@@H]1CC[C@@H](C(C)(C)C)[C@@H]2CC[C@H]3CCC[C@H]3N[C@@H]21   8.8
CP(C)[C@@H]1CC[C@@H](C(C)(C)C)[C@@H]2CC[C@H]3CCC[C@@H]3N[C@@H]21  2.0
CP(C)[C@@H]1CC[C@@H](C(C)(C)C)[C@@H]2CC[C@H]3CCC[C@H]3N[C@H]21    0.0

C14H18FN5O2 (±4 kJ/mol)

isomer                                                   enthalpy above the lowest of these (kJ/mol)
OC[C@@H]1OC[C@@]1(F)C#CC[C@@H]1CCN[C@H]1/C=N/c1cnn[nH]1  474.0
CC(C)/C=C/n1cc(O[C@@](O)(CF)Cc2ncncn2)cn1                163.5
O=C(N1C[C@@](F)(CO)CC[C@H]1Nc1ncc[nH]1)n1cccc1           0.0

C8H12N2O (±0.9 kJ/mol)

isomer                         enthalpy above the lowest of these (kJ/mol)
CC(=O)N[C@@H]1CC[C@@H](C#N)C1  1.5
CC(=O)N[C@@H]1CC[C@H](C#N)C1   0.0